## Computed tautomers (gas phase, 298.15 K, ±0.4 kcal/mol)

{"tautomer_a": "N#CC1=C(O)OC(CO)C1", "tautomer_b": "N#CC1CC(CO)OC1=O", "delta_h_a_to_b_kcal_per_mol": -14.7, "delta_g_a_to_b_kcal_per_mol": -14.6}
{"tautomer_a": "N#CC1=C(O)OC(Cc2ccccc2)C1", "tautomer_b": "N#CC1CC(Cc2ccccc2)OC1=O", "delta_h_a_to_b_kcal_per_mol": -15.6, "delta_g_a_to_b_kcal_per_mol": -15.5}
{"tautomer_a": "N#CC1CC(=N)C(O)O1", "tautomer_b": "N#CC1CC(N)C(=O)O1", "delta_h_a_to_b_kcal_per_mol": -18.9, "delta_g_a_to_b_kcal_per_mol": -18.8}
{"tautomer_a": "N#CC1CC(N)=C(O)O1", "tautomer_b": "N#CC1CC(N)C(=O)O1", "delta_h_a_to_b_kcal_per_mol": -23.8, "delta_g_a_to_b_kcal_per_mol": -22.9}
{"tautomer_a": "N#CC1C=C(N)C(O)O1", "tautomer_b": "N#CC1CC(N)C(=O)O1", "delta_h_a_to_b_kcal_per_mol": -17.7, "delta_g_a_to_b_kcal_per_mol": -17.3}
{"tautomer_a": "N#CC1=C(O)OC(N)C1", "tautomer_b": "N#CC1CC(N)OC1=O", "delta_h_a_to_b_kcal_per_mol": -14.2, "delta_g_a_to_b_kcal_per_mol": -13.9}
{"tautomer_a": "N#CC1CC(=O)C(O)O1", "tautomer_b": "N#CC1CC(O)C(=O)O1", "delta_h_a_to_b_kcal_per_mol": -13.8, "delta_g_a_to_b_kcal_per_mol": -13.4}
{"tautomer_a": "N#CC1CC(O)=C(O)O1", "tautomer_b": "N#CC1CC(O)C(=O)O1", "delta_h_a_to_b_kcal_per_mol": -25.9, "delta_g_a_to_b_kcal_per_mol": -25.2}
{"tautomer_a": "N#CC1C=C(O)C(O)O1", "tautomer_b": "N#CC1CC(O)C(=O)O1", "delta_h_a_to_b_kcal_per_mol": -20.1, "delta_g_a_to_b_kcal_per_mol": -19.9}
{"tautomer_a": "N#CC1=C(O)OC(S)C1", "tautomer_b": "N#CC1CC(S)OC1=O", "delta_h_a_to_b_kcal_per_mol": -14.4, "delta_g_a_to_b_kcal_per_mol": -14.3}
{"tautomer_a": "N#CC1CC([N+](=O)[O-])=C(O)O1", "tautomer_b": "N#CC1CC([N+](=O)[O-])C(=O)O1", "delta_h_a_to_b_kcal_per_mol": -10.0, "delta_g_a_to_b_kcal_per_mol": -10.5}
{"tautomer_a": "N#CC1CC(=[N+]([O-])O)C(=O)O1", "tautomer_b": "N#CC1CC([N+](=O)[O-])C(=O)O1", "delta_h_a_to_b_kcal_per_mol": -5.0, "delta_g_a_to_b_kcal_per_mol": -5.6}
{"tautomer_a": "N#CC1=C(O)OC([N+](=O)[O-])C1", "tautomer_b": "N#CC1CC([N+](=O)[O-])OC1=O", "delta_h_a_to_b_kcal_per_mol": -14.9, "delta_g_a_to_b_kcal_per_mol": -14.7}
{"tautomer_a": "N#CC1=C(O)OC(=[N+]([O-])O)C1", "tautomer_b": "N#CC1CC([N+](=O)[O-])OC1=O", "delta_h_a_to_b_kcal_per_mol": -29.7, "delta_g_a_to_b_kcal_per_mol": -29.3}
{"tautomer_a": "N#CC1C=C([NH+]([O-])O)OC1=O", "tautomer_b": "N#CC1CC([N+](=O)[O-])OC1=O", "delta_h_a_to_b_kcal_per_mol": -39.9, "delta_g_a_to_b_kcal_per_mol": -39.3}
{"tautomer_a": "N#Cc1cc([NH+]([O-])O)oc1O", "tautomer_b": "N#CC1CC([N+](=O)[O-])OC1=O", "delta_h_a_to_b_kcal_per_mol": -41.9, "delta_g_a_to_b_kcal_per_mol": -41.3}